Electron affinities of radicals (calculated, gas phase, 298.15 K, ±2 kJ/mol)

{"radical": "CC(C)c1ncc(C[NH])cn1", "anion": "CC(C)c1ncc(C[NH-])cn1", "electron_affinity_kj_per_mol": 129.9}
{"radical": "CC(C)c1ncc(C[O])cn1", "anion": "CC(C)c1ncc(C[O-])cn1", "electron_affinity_kj_per_mol": 242.5}
{"radical": "CC(C)c1ncc([O])cn1", "anion": "CC(C)c1ncc([O-])cn1", "electron_affinity_kj_per_mol": 267.9}
{"radical": "[CH2]S(=O)(=O)c1cnc(C(C)C)nc1", "anion": "[CH2-]S(=O)(=O)c1cnc(C(C)C)nc1", "electron_affinity_kj_per_mol": 263.1}
{"radical": "[CH2]C(=O)c1ncc(CC)cn1", "anion": "[CH2-]C(=O)c1ncc(CC)cn1", "electron_affinity_kj_per_mol": 185.7}
{"radical": "CCc1cnc(C([NH])=O)nc1", "anion": "CCc1cnc(C([NH-])=O)nc1", "electron_affinity_kj_per_mol": 272.2}